Geometry, calculated (gas phase, Å, at the energy minimum)

20
C9H9FS
H -0.5151 -1.6456 -1.3932
S 0.5587 -1.2637 -4.2187
H -1.8322 -0.5943 -0.0420
C -0.0051 1.5693 2.5896
H 1.7344 1.3050 1.3740
C -1.3454 1.2621 2.7162
C 0.8378 -0.2338 -0.5981
C 0.4590 -1.1772 -1.4681
H 1.8276 0.1986 -0.7098
C -1.3095 -0.0013 0.6945
H 0.4788 2.1829 3.3343
C 1.3153 -1.6243 -2.6004
F -2.0258 1.7364 3.7719
H 2.3044 -1.1752 -2.5488
C -2.0144 0.4864 1.7842
H -3.0661 0.2811 1.9163
C 0.6841 1.0730 1.4894
H 0.4280 0.0524 -4.0202
C 0.0528 0.2761 0.5312
H 1.4328 -2.7080 -2.6025
SMILES: Fc1ccc(/C=C/CS)cc1